**Calculated bonds broken and formed (isolated molecules, 298.15 K, bond dissociation enthalpies in kJ/mol, from a machine-learned potential, ±2 kJ/mol)**

COCBc1ccc(OC)cc1 + chlorine, ClCl → hydrogen chloride, Cl + COCBc1ccc(OCCl)cc1
Broken: H-C in COCBc1ccc(OC)cc1 410.0, Cl-Cl in chlorine, ClCl 242.0
Formed: H-Cl in hydrogen chloride, Cl 431.1, C-Cl in COCBc1ccc(OCCl)cc1 338.5
ΔH = 652.0 - 769.6 = -117.6 kJ/mol

COc1ccc(BCCF)cc1 + chloromethane, CCl → methane, C + COc1ccc(BCCF)c(Cl)c1
Broken: H-C in COc1ccc(BCCF)cc1 467.2, C-Cl in chloromethane, CCl 349.7
Formed: H-C in methane, C 438.0, C-Cl in COc1ccc(BCCF)c(Cl)c1 394.5
ΔH = 816.9 - 832.5 = -15.6 kJ/mol